Reaction enthalpies from bond strengths, computed (isolated molecules, 298.15 K, bond dissociation enthalpies in kJ/mol, from a machine-learned potential, ±2 kJ/mol):

CC(=O)c1nn[nH]n1 + S (hydrogen sulfide) → CS (methanethiol) + O=Cc1nn[nH]n1: ΔH 53.4 kJ/mol
  broken: C-C in CC(=O)c1nn[nH]n1 370.8, S-H in S (hydrogen sulfide) 380.5
  formed: C-S in CS (methanethiol) 311.1, C-H in O=Cc1nn[nH]n1 386.8